Calculated positions (nm) and forces (kJ/mol/nm, ±9), distorted molecules. Atoms in the order of the SMILES, hydrogens last

CC/C=C(/[SiH3])C1CC1

Energy above the relaxed shape: 1109.1 kJ/mol

22
positions, forces
C 0.1280 -0.1257 -0.2210 -3877 -9337 8890
C -0.0329 -0.1577 -0.1751 8310 7439 6860
C -0.0828 -0.0058 -0.1365 19058 -17679 23669
C -0.0607 0.0355 -0.0005 213 767 -4933
Si -0.1428 0.1937 0.0263 -2935 1088 -1098
C 0.0283 -0.0155 0.1019 -2844 -9595 -5501
C 0.1156 0.0536 0.1861 8955 7661 -5963
C 0.0005 0.0192 0.2311 -1360 -8128 8033
H 0.1652 -0.2135 -0.2655 560 -1393 -204
H 0.2037 -0.0889 -0.1505 -811 -905 1391
H 0.1495 -0.0641 -0.2778 1611 10411 -10287
H -0.0811 -0.1862 -0.2472 -4819 -3521 -7407
H -0.0052 -0.2271 -0.0961 -1226 137 201
H -0.1282 0.0302 -0.1861 -17792 14366 -19350
H -0.0706 0.3025 0.0861 534 478 428
H -0.2600 0.1563 0.1142 339 444 -96
H -0.2124 0.2565 -0.1067 972 -887 1364
H 0.0340 -0.1440 0.0946 473 3535 -61
H 0.2082 0.0069 0.1896 1452 -429 1025
H 0.1174 0.1549 0.1227 794 -1358 2227
H 0.0039 -0.0482 0.3202 -232 -268 -1163
H -0.0653 0.0774 0.2510 -7378 7172 1972

CC#Cc1cccnc1CC

Energy above the relaxed shape: 450.7 kJ/mol

22
positions, forces
C 0.1889 0.1373 0.3040 -260 -1858 -1585
C 0.1114 0.1052 0.1832 2817 1512 4225
C 0.0437 0.0851 0.0910 -2462 -607 -3590
C -0.0319 0.0666 -0.0251 -3779 419 -2770
C -0.1420 0.1650 -0.0640 699 -4144 -1936
C -0.2270 0.1345 -0.1794 4906 -1474 3914
C -0.2022 0.0226 -0.2575 5636 2111 7367
N -0.0981 -0.0550 -0.2358 2053 -2002 3319
C -0.0211 -0.0512 -0.1066 -4565 6029 -3471
C 0.0793 -0.1385 -0.0755 5495 -4925 -4032
C 0.0331 -0.2554 0.0178 7842 4038 -84
H 0.2324 0.0411 0.3294 236 117 709
H 0.1240 0.1738 0.3781 -578 395 1078
H 0.2668 0.2050 0.2820 743 792 -144
H -0.1645 0.2387 0.0072 -244 1167 430
H -0.3057 0.1901 -0.1948 -3802 2910 -850
H -0.2483 0.0022 -0.3348 -4521 -1663 -7182
H 0.1235 -0.1961 -0.1950 -1513 1485 3162
H 0.1767 -0.0808 -0.0565 -1436 -1099 703
H 0.0082 -0.1990 0.0960 -1423 1124 3691
H -0.0338 -0.3051 -0.0238 -5947 -4053 -3359
H 0.1205 -0.3160 0.0355 103 -276 405